**Reaction enthalpies from bond strengths (calculated, isolated molecules, 298.15 K, bond dissociation enthalpies in kcal/mol, ±0.5 kcal/mol)**

O=C1NC(=O)C(CCl)C1O + [H][H] (hydrogen) -> Cl (hydrogen chloride) + CC1C(=O)NC(=O)C1O: ΔH -16.7 kcal/mol
  broken: Cl-C in O=C1NC(=O)C(CCl)C1O 84.6, H-H in [H][H] (hydrogen) 104.1
  formed: Cl-H in Cl (hydrogen chloride) 103.0, C-H in CC1C(=O)NC(=O)C1O 102.4

O=C1NC(=O)C(CF)C1Br + Cl (hydrogen chloride) -> O=C1NC(=O)C(C(F)Cl)C1Br + [H][H] (hydrogen): ΔH 14.8 kcal/mol
  broken: C-H in O=C1NC(=O)C(CF)C1Br 101.4, Cl-H in Cl (hydrogen chloride) 103.0
  formed: C-Cl in O=C1NC(=O)C(C(F)Cl)C1Br 85.5, H-H in [H][H] (hydrogen) 104.1